Calculated positions (Å), relaxed molecules. Atoms in the order of the SMILES, hydrogens last

CC#Cc1cccc(/C=C/C(N)=O)c1

C9=C10 E: C8 and C11 on opposite sides

{"atoms": ["C", "C", "C", "C", "C", "C", "C", "C", "C", "C", "C", "N", "O", "C", "H", "H", "H", "H", "H", "H", "H", "H", "H", "H", "H"],
 "positions": [[-3.232, 0.297, 3.989], [-2.691, 0.275, 2.635], [-2.247, 0.26, 1.511], [-1.725, 0.243, 0.178], [-2.574, 0.455, -0.917], [-2.062, 0.43, -2.205], [-0.708, 0.196, -2.415], [0.157, -0.012, -1.337], [1.574, -0.243, -1.613], [2.562, -0.353, -0.716], [3.953, -0.584, -1.182], [4.877, -0.659, -0.182], [4.257, -0.713, -2.353], [-0.368, 0.011, -0.042], [-2.436, 0.198, 4.724], [-3.934, -0.521, 4.135], [-3.757, 1.232, 4.177], [-3.625, 0.633, -0.744], [-2.718, 0.591, -3.048], [-0.31, 0.175, -3.421], [1.861, -0.326, -2.656], [2.383, -0.277, 0.349], [4.645, -0.423, 0.763], [5.844, -0.726, -0.442], [0.271, -0.159, 0.813]]}

O=C(/C=C/c1ccc(C(F)(F)F)cc1)CS

C3=C4 E: C2 and C5 on opposite sides

{"atoms": ["O", "C", "C", "C", "C", "C", "C", "C", "C", "F", "F", "F", "C", "C", "C", "S", "H", "H", "H", "H", "H", "H", "H", "H", "H"],
 "positions": [[2.522, -3.027, -1.07], [1.495, -2.703, -1.633], [0.642, -1.582, -1.172], [1.037, -0.815, -0.146], [0.322, 0.331, 0.414], [-0.949, 0.723, -0.025], [-1.585, 1.814, 0.54], [-0.962, 2.53, 1.56], [-1.642, 3.737, 2.137], [-1.405, 4.833, 1.401], [-1.223, 4.003, 3.378], [-2.969, 3.584, 2.185], [0.296, 2.156, 2.011], [0.93, 1.061, 1.438], [1.014, -3.461, -2.848], [-0.481, -4.409, -2.443], [-0.285, -1.41, -1.701], [1.984, -1.069, 0.317], [-1.449, 0.168, -0.804], [-2.568, 2.106, 0.2], [0.774, 2.708, 2.807], [1.908, 0.763, 1.79], [0.71, -2.775, -3.638], [1.802, -4.114, -3.209], [0.085, -5.154, -1.487]]}

FC(F)(F)[C@H]1C=CCC[C@@H]1C1CCC1

{"atoms": ["F", "C", "F", "F", "C", "C", "C", "C", "C", "C", "C", "C", "C", "C", "H", "H", "H", "H", "H", "H", "H", "H", "H", "H", "H", "H", "H", "H", "H"],
 "positions": [[0.969, 0.72, -3.142], [0.152, -0.286, -2.806], [-1.093, 0.101, -3.119], [0.45, -1.317, -3.61], [0.259, -0.679, -1.347], [1.612, -1.266, -1.052], [2.485, -0.713, -0.208], [2.242, 0.575, 0.517], [1.092, 1.364, -0.1], [-0.113, 0.472, -0.398], [-0.711, -0.097, 0.877], [-2.098, -0.781, 0.805], [-2.432, -0.135, 2.167], [-1.304, 0.888, 1.91], [-0.491, -1.469, -1.241], [1.86, -2.195, -1.548], [3.423, -1.223, -0.023], [2.039, 0.358, 1.571], [3.153, 1.175, 0.508], [0.786, 2.168, 0.57], [1.434, 1.828, -1.025], [-0.89, 1.077, -0.874], [0.0, -0.767, 1.367], [-2.698, -0.348, 0.003], [-2.135, -1.866, 0.733], [-2.18, -0.8, 2.993], [-3.44, 0.247, 2.316], [-0.683, 1.191, 2.75], [-1.688, 1.778, 1.409]]}

Br/C(=C/[C@H]1CO1)C1CC1

C2=C3 E: Br1 and C4 on opposite sides

{"atoms": ["Br", "C", "C", "C", "C", "O", "C", "C", "C", "H", "H", "H", "H", "H", "H", "H", "H", "H"],
 "positions": [[2.48, 0.384, 1.917], [1.059, 0.043, 0.694], [0.071, -0.761, 1.095], [-1.046, -1.184, 0.233], [-1.826, -2.375, 0.579], [-2.354, -1.074, 0.825], [1.217, 0.71, -0.616], [1.213, 2.212, -0.67], [0.058, 1.446, -1.24], [0.069, -1.146, 2.106], [-1.008, -0.89, -0.806], [-1.562, -2.936, 1.468], [-2.318, -2.931, -0.208], [1.907, 0.221, -1.291], [1.904, 2.687, -1.348], [1.053, 2.731, 0.263], [-0.047, 1.392, -2.313], [-0.869, 1.471, -0.688]]}

O=CN(Cc1ccccc1)Cc1ccccc1

{"atoms": ["O", "C", "N", "C", "C", "C", "C", "C", "C", "C", "C", "C", "C", "C", "C", "C", "C", "H", "H", "H", "H", "H", "H", "H", "H", "H", "H", "H", "H", "H", "H", "H"],
 "positions": [[-2.133, -2.878, -1.332], [-2.234, -1.904, -0.612], [-1.272, -0.969, -0.416], [-1.43, 0.083, 0.567], [-1.229, 1.459, -0.019], [-0.359, 2.361, 0.584], [-0.179, 3.634, 0.051], [-0.867, 4.012, -1.095], [-1.735, 3.111, -1.708], [-1.915, 1.843, -1.172], [0.025, -1.111, -1.06], [1.092, -1.529, -0.082], [1.04, -2.798, 0.499], [2.0, -3.184, 1.425], [3.02, -2.306, 1.783], [3.077, -1.042, 1.209], [2.114, -0.657, 0.28], [-3.149, -1.681, -0.044], [-2.435, -0.007, 0.983], [-0.721, -0.066, 1.386], [0.188, 2.062, 1.469], [0.504, 4.326, 0.526], [-0.725, 4.997, -1.515], [-2.269, 3.399, -2.603], [-2.58, 1.139, -1.655], [0.292, -0.157, -1.519], [-0.101, -1.856, -1.843], [0.246, -3.477, 0.217], [1.955, -4.17, 1.866], [3.766, -2.607, 2.507], [3.866, -0.356, 1.485], [2.153, 0.33, -0.165]]}

CC(=O)OCSSCOc1ccccc1

{"atoms": ["C", "C", "O", "O", "C", "S", "S", "C", "O", "C", "C", "C", "C", "C", "C", "H", "H", "H", "H", "H", "H", "H", "H", "H", "H", "H", "H"],
 "positions": [[2.796, -0.06, -0.562], [2.029, -1.181, 0.066], [1.741, -2.226, -0.455], [1.658, -0.857, 1.327], [0.74, -1.767, 1.917], [0.081, -1.061, 3.44], [-0.65, 0.734, 2.823], [-2.201, 0.261, 2.016], [-2.022, -0.431, 0.805], [-1.458, 0.234, -0.253], [-1.059, -0.576, -1.315], [-0.493, -0.005, -2.444], [-0.319, 1.375, -2.524], [-0.714, 2.172, -1.46], [-1.281, 1.612, -0.316], [3.528, 0.339, 0.135], [2.09, 0.735, -0.805], [3.274, -0.412, -1.469], [1.235, -2.693, 2.212], [-0.063, -1.986, 1.22], [-2.77, 1.184, 1.882], [-2.746, -0.419, 2.663], [-1.189, -1.645, -1.235], [-0.179, -0.643, -3.259], [0.124, 1.819, -3.404], [-0.58, 3.244, -1.507], [-1.567, 2.256, 0.501]]}